# Proton affinities, computed (gas phase, 298.15 K, machine-learned potential, ±0.5 kcal/mol)

## C=CC1CCCC(Br)N1

ion formed,atom,proton affinity (kcal/mol)
C=CC1CCCC(Br)[NH2+]1,N,217.0

## O=C(OCO)C(O)S

ion formed,atom,proton affinity (kcal/mol)
OCOC(=[OH+])C(O)S,O,195.9
O=C(OCO)C(O)[SH2+],S,184.3
O=C([OH+]CO)C(O)S,O,177.0

## NC1CCNC(=O)C1

ion formed,atom,proton affinity (kcal/mol)
NC1CCNC(=[OH+])C1,O,220.3
[NH3+]C1CCNC(=O)C1,N,215.6

## C=CC(OC(C)=O)OC(=O)C[SiH3]

ion formed,atom,proton affinity (kcal/mol)
C=CC(OC(C)=O)OC(=[OH+])C[SiH3],O,210.4
C=CC(OC(=O)C[SiH3])OC(C)=[OH+],O,209.2
C=CC(OC(C)=O)[OH+]C(=O)C[SiH3],O,188.2

## C=C(O)COC

ion formed,atom,proton affinity (kcal/mol)
C=C(O)C[OH+]C,O,195.5